Acidities, calculated (isolated molecules, 298.15 K, ±2 kJ/mol)

NS(=O)(=O)c1[nH]ncc1OCCBr

ion formed	atom	deprotonation enthalpy (kJ/mol)
[NH-]S(=O)(=O)c1[nH]ncc1OCCBr	N	1387
NS(=O)(=O)c1[n-]ncc1OCCBr	N	1398

CSc1cccc2cc(C3CC3)[nH]c12

ion formed	atom	deprotonation enthalpy (kJ/mol)
CSc1cccc2cc(C3CC3)[n-]c12	N	1438